Reaction enthalpies from bond strengths, computed (gas phase, 298.15 K, bond dissociation enthalpies in kJ/mol, machine-learned potential, ±3 kJ/mol):

COc1ccc(CC(=O)SCN)cc1 + ClCl -> COc1ccc(C(Cl)C(=O)SCN)cc1 + Cl: ΔH -97.3 kJ/mol
  broken: C-H in COc1ccc(CC(=O)SCN)cc1 342.6, Cl-Cl in ClCl 242.0
  formed: C-Cl in COc1ccc(C(Cl)C(=O)SCN)cc1 250.8, H-Cl in Cl 431.1

O=c1cc(-c2ccc(Cl)cc2)oc2ccccc12 + N -> Nc1ccc(-c2cc(=O)c3ccccc3o2)cc1 + Cl: ΔH -19.7 kJ/mol
  broken: C-Cl in O=c1cc(-c2ccc(Cl)cc2)oc2ccccc12 404.9, N-H in N 448.6
  formed: C-N in Nc1ccc(-c2cc(=O)c3ccccc3o2)cc1 442.1, Cl-H in Cl 431.1